Computed reaction enthalpies from bond strengths (isolated molecules, 298.15 K, bond dissociation enthalpies in kcal/mol, machine-learned potential, ±0.5 kcal/mol)

CCOCc1ncon1 + [H][H] -> COCc1ncon1 + C: ΔH -9.4 kcal/mol
  broken: C-C in CCOCc1ncon1 88.1, H-H in [H][H] 104.1
  formed: C-H in COCc1ncon1 96.9, C-H in C 104.7

CC(=O)c1ncccc1C#N + CCl -> CC(C)=O + N#Cc1cccnc1Cl: ΔH -1.5 kcal/mol
  broken: C-C in CC(=O)c1ncccc1C#N 91.2, C-Cl in CCl 83.6
  formed: C-C in CC(C)=O 84.2, C-Cl in N#Cc1cccnc1Cl 92.1